# Calculated enthalpies of isomers (gas phase, 298.15 K)

## C14H20N4O4S (±0.3 kcal/mol)

isomer	ΔH relative to the lowest isomer listed (kcal/mol)
CCO[C@@]1([C@@H](N)C(=O)Nc2cnnc(C(=O)OC)c2)CCCS1	0.0
CCO[C@@]1([C@H](N)C(=O)Nc2cnnc(C(=O)OC)c2)CCCS1	0.6

## C13H15F3O (±0.3 kcal/mol)

isomer	ΔH relative to the lowest isomer listed (kcal/mol)
OCC[C@@H]1CC[C@H]1c1ccc(C(F)(F)F)cc1	0.0
OCC[C@@H]1CC[C@@H]1c1ccc(C(F)(F)F)cc1	1.9

## C6H7N3O2 (±0.2 kcal/mol)

isomer	ΔH relative to the lowest isomer listed (kcal/mol)
COc1cncnc1/C=N\O	0.0
COc1cncnc1/C=N/O	1.3

## C11H16N4O6S3 (±0.3 kcal/mol)

isomer	ΔH relative to the lowest isomer listed (kcal/mol)
O=C[C@@H](Oc1cc(NO)sn1)S(=O)(=O)N[C@@H](O)[C@@H]1CN[C@@H]2S[C@@H]2C1	0.0
O=C[C@@H](Oc1cc(NO)sn1)S(=O)(=O)N[C@@H](O)[C@H]1CN[C@H]2S[C@H]2C1	0.6
O=C[C@@H](Oc1cc(NO)sn1)S(=O)(=O)N[C@@H](O)[C@@H]1CN[C@H]2S[C@H]2C1	5.8

## C14H21NO5S2 (±0.3 kcal/mol)

isomer	ΔH relative to the lowest isomer listed (kcal/mol)
CSc1cccn1[C@@H](CCO)[C@H](O)S(=O)(=O)[C@@H]1C[C@H]2CO[C@H]21	0.0
CSc1cccn1[C@@H](CCO)[C@@H](O)S(=O)(=O)[C@H]1C[C@@H]2CO[C@@H]21	0.8
CSc1cccn1[C@@H](CCO)[C@@H](O)S(=O)(=O)[C@H]1C[C@H]2CO[C@H]21	1.1

## C15H13ClN2 (±0.8 kcal/mol)

isomer	ΔH relative to the lowest isomer listed (kcal/mol)
N#C[C@@H](Cc1ccc(Cl)cc1)c1ccc(N)cc1	0.0
N#C[C@@H](Cc1ccc(N)cc1)c1ccc(Cl)cc1	0.4
N#C[C@@](N)(Cc1ccc(Cl)cc1)c1ccccc1	4.5

## C6H6F2 (±0.18 kcal/mol)

isomer	ΔH relative to the lowest isomer listed (kcal/mol)
F\C=C/C=C/C=C\F	0.0
F\C=C/C=C/C=C/F	0.5
F/C=C/C=C/C=C/F	1.1
F/C=C/C=C\C=C\F	2.2

## C9H11N3OS (±0.6 kcal/mol)

isomer	ΔH relative to the lowest isomer listed (kcal/mol)
N#CCCNC(=O)[C@@H](N)c1cccs1	0.0
C[S@@](=O)[C@@](N)(C#N)Cc1ccncc1	27.6
C[S@@](=O)C[C@](N)(C#N)c1ccncc1	29.7